Electron affinities of radicals, calculated (gas phase, 298.15 K, ±0.5 kcal/mol)

radical,anion,electron affinity (kcal/mol)
CC(C)[C](O)C(=O)OCC1CC1,CC(C)[C-](O)C(=O)OCC1CC1,26.9
CC(C)[C](O)C(=O)OCC(N)=O,CC(C)[C-](O)C(=O)OCC(N)=O,42.3
CC(C)C(O)C(=O)O[CH]C(N)=O,CC(C)C(O)C(=O)O[CH-]C(N)=O,44.0
CC(C)C([O])C(=O)OCC1CC1,CC(C)C([O-])C(=O)OCC1CC1,57.3
CC(C)C([O])C(=O)OCC(N)=O,CC(C)C([O-])C(=O)OCC(N)=O,76.4
CC(C)C(O)C(=O)OCC([NH])=O,CC(C)C(O)C(=O)OCC([NH-])=O,81.1